Bond strengths, calculated (isolated molecules, 298.15 K, some bonds left out, ±0.019 eV)

C#CC=NC:

bond	radicals formed	bond dissociation enthalpy (eV)
C-C	[C]#C + [CH]=NC	5.331
C-N	C#CC=[N] + [CH3]	3.321
C-H	C#C[C]=NC + [H]	4.060
C-H	C#CC=N[CH2] + [H]	3.638

C#CC=NCCC#N:

bond	radicals formed	bond dissociation enthalpy (eV)
C-C	[C]#C + [CH]=NCCC#N	5.375
C-N	C#CC=[N] + [CH2]CC#N	3.402
C-C	C#CC=N[CH2] + [CH2]C#N	2.887
C-C	C#CC=NC[CH2] + [C]#N	5.263
C-H	[C]#CC=NCCC#N + [H]	5.776
C-H	C#C[C]=NCCC#N + [H]	4.107
C-H	C#CC=N[CH]CC#N + [H]	3.567
C-H	C#CC=NC[CH]C#N + [H]	4.066

C#CC=NCCO:

bond	radicals formed	bond dissociation enthalpy (eV)
C-C	[C]#C + [CH]=NCCO	5.374
C-N	C#CC=[N] + [CH2]CO	3.449
C-C	C#CC=N[CH2] + [CH2]O	3.120
C-O	C#CC=NC[CH2] + [OH]	4.189
C-H	[C]#CC=NCCO + [H]	5.771
C-H	C#C[C]=NCCO + [H]	4.093
C-H	C#CC=N[CH]CO + [H]	3.495
C-H	C#CC=NC[CH]O + [H]	4.119
O-H	C#CC=NCC[O] + [H]	4.645

C#CC=NCF:

bond	radicals formed	bond dissociation enthalpy (eV)
C-C	[C]#C + [CH]=NCF	5.455
C-N	C#CC=[N] + [CH2]F	3.592
C-F	C#CC=N[CH2] + [F]	4.311
C-H	[C]#CC=NCF + [H]	5.794
C-H	C#C[C]=NCF + [H]	4.170
C-H	C#CC=N[CH]F + [H]	3.455

C#CCC=NC:

bond	radicals formed	bond dissociation enthalpy (eV)
C-C	[C]#C + [CH2]C=NC	4.896
C-C	C#C[CH2] + [CH]=NC	3.381
C-N	C#CCC=[N] + [CH3]	3.263
C-H	[C]#CCC=NC + [H]	5.786
C-H	C#C[CH]C=NC + [H]	3.588
C-H	C#CC[C]=NC + [H]	4.268
C-H	C#CCC=N[CH2] + [H]	3.873

C#CCC=NCC=O:

bond	radicals formed	bond dissociation enthalpy (eV)
C-C	[C]#C + [CH2]C=NCC=O	4.885
C-C	C#C[CH2] + [CH]=NCC=O	3.421
C-N	C#CCC=[N] + [CH2]C=O	2.930
C-C	C#CCC=N[CH2] + [CH]=O	3.067
C-H	[C]#CCC=NCC=O + [H]	5.793
C-H	C#C[CH]C=NCC=O + [H]	3.497
C-H	C#CC[C]=NCC=O + [H]	4.296
C-H	C#CCC=N[CH]C=O + [H]	3.506
C-H	C#CCC=NC[C]=O + [H]	3.898

C#CCC=NCN:

bond	radicals formed	bond dissociation enthalpy (eV)
C-C	[C]#C + [CH2]C=NCN	4.906
C-C	C#C[CH2] + [CH]=NCN	3.384
C-N	C#CCC=[N] + [CH2]N	3.104
C-N	C#CCC=N[CH2] + [NH2]	3.347
C-H	[C]#CCC=NCN + [H]	5.787
C-H	C#C[CH]C=NCN + [H]	3.507
C-H	C#CC[C]=NCN + [H]	4.261
C-H	C#CCC=N[CH]N + [H]	3.396
N-H	C#CCC=NC[NH] + [H]	4.399

C#CCC=NCN(C)C:

bond	radicals formed	bond dissociation enthalpy (eV)
C-C	[C]#C + [CH2]C=NCN(C)C	4.907
C-C	C#C[CH2] + [CH]=NCN(C)C	3.372
C-N	C#CCC=[N] + [CH2]N(C)C	3.024
C-N	C#CCC=N[CH2] + C[N]C	3.043
C-N	C#CCC=NC[N]C + [CH3]	3.509
C-H	[C]#CCC=NCN(C)C + [H]	5.786
C-H	C#C[CH]C=NCN(C)C + [H]	3.507
C-H	C#CC[C]=NCN(C)C + [H]	4.239
C-H	C#CCC=N[CH]N(C)C + [H]	3.354
C-H	C#CCC=NCN([CH2])C + [H]	4.036